Heats of reaction, calculated (isolated molecules, 298.15 K, machine-learned potential, ±0.03 eV)

reaction	type	heat of reaction (eV)
C1CC2SCCC2CO1 + ClCl (chlorine) = ClC12CCSC1CCOC2 + Cl (hydrogen chloride)	chlorination of a saturated carbon	-1.406
C1CC2SCCC2N1 + ClCl (chlorine) = ClC1CNC2CCSC12 + Cl (hydrogen chloride)	chlorination of a saturated carbon	-1.279
C1CC2SCCC2SCO1 + ClCl (chlorine) = ClC12CCOCSC1CCS2 + Cl (hydrogen chloride)	chlorination of a saturated carbon	-1.353
C1CC2SCNC2CS1 + ClCl (chlorine) = ClC1CSCC2NCSC12 + Cl (hydrogen chloride)	chlorination of a saturated carbon	-1.262